Geometry, computed (isolated molecules, Å, at the energy minimum)

46
C14H22N8S2
C 1.6468 -0.5358 -3.9011
C -0.4027 -0.0012 -2.6258
H -2.5214 0.6423 3.0107
H -2.9370 0.6092 -0.0587
H 2.4871 -1.2227 -3.8373
N 3.8325 2.5309 -4.1813
C -1.2140 -0.8500 2.1964
H -1.3389 -1.2455 0.2407
C -2.7757 -1.0398 4.3200
H -0.3132 -2.4376 3.3620
H -0.9053 -0.2680 -3.5535
H -0.1169 -0.3671 4.6056
S 1.6814 -0.3631 2.3782
H -0.9788 -0.3996 -1.7978
H -0.1709 1.0521 1.8864
N 1.7174 3.0154 -5.1752
C 1.9358 -0.4877 0.6699
H 0.3257 1.4996 -5.2213
N -1.9146 -0.7691 0.9288
C 2.1335 0.8483 -4.2444
C 3.4099 1.2953 -3.9095
H -0.1749 -2.6432 1.6225
H -3.8800 0.4970 5.0889
C -0.8379 -2.2993 2.4186
N 1.0312 -0.3877 -0.2778
N 2.9620 -0.7984 -1.5213
C 1.3253 1.7710 -4.8983
H 3.2871 4.3333 -5.0086
H -0.5275 1.3349 4.3163
H -3.5792 -1.5074 3.7378
N 0.9182 -0.5971 -2.6397
H 0.9707 -0.8924 -4.6782
H 4.1054 0.6349 -3.4082
H -2.1696 -1.8439 4.7403
N -3.2543 -0.2201 5.4335
C 2.9554 3.3268 -4.7925
C -0.5722 0.3323 3.9031
H -1.7340 -2.9181 2.4180
C 1.6625 -0.5833 -1.4896
H -0.3764 1.0902 -2.5438
N -2.1131 0.5866 0.5248
S 3.5059 -0.7953 0.0394
C -0.0413 0.1440 2.4690
H -3.7888 -0.7819 6.0822
C -1.9333 -0.1911 3.3993
H -1.3220 0.9021 -0.0286
SMILES: CN(Cc1cncnc1)c1nsc(S[C@@H]2C[C@H](CN)[C@@]2(C)NN)n1

46
C14H22N8S2
N 4.7129 0.7406 -1.1321
H 0.1645 3.3290 -1.0689
H 5.4082 2.2602 -2.4736
H 3.3212 0.4074 -3.3837
C 1.5102 1.0761 -2.2692
H -4.3176 -3.8921 3.2239
N 2.3459 2.1049 -0.0135
H 3.3491 3.3595 -2.8057
H -1.4744 -3.5421 2.0319
C -0.1259 -0.7476 -1.0406
S -1.3977 0.3938 -1.2407
C -1.7831 -3.8232 1.0205
H 2.3809 1.6382 -4.2209
H -4.4200 -3.4948 0.8322
S 1.5301 -0.5632 -1.5238
C -3.8894 -2.5421 0.8627
H 1.5828 4.3831 -1.1818
H -2.4085 -4.7127 1.0815
C 1.1066 3.4908 -1.5882
H 4.8004 0.0421 -1.8581
C -3.9091 -2.0059 2.2712
C 3.2843 2.3843 -2.3213
C -4.1154 -2.8355 3.3655
N 1.1716 1.8980 0.7799
H 1.3470 2.3070 1.6867
N -3.6449 -0.1996 3.8166
H 2.9797 1.3160 0.0629
H -3.8105 -0.7330 5.7966
H 4.8197 2.7998 -0.9037
N -2.5431 -2.7761 0.3638
H 0.9061 3.6551 -2.6482
H 1.0103 0.9060 0.9163
C -1.8757 -1.7203 -0.1919
H -3.5211 0.0536 1.7697
N -0.5329 -1.8416 -0.4470
N -2.5013 -0.6039 -0.5229
C 2.6947 1.2875 -3.2404
H 0.5307 1.2241 -2.7258
H -0.8982 -4.0464 0.4360
H -4.3827 -1.8520 0.1832
N -4.0860 -2.4009 4.6268
H 5.5402 0.6538 -0.5572
C 2.0227 2.2972 -1.4054
C -3.8445 -1.1001 4.7797
C -3.6803 -0.6624 2.5661
C 4.6424 2.0877 -1.7091
SMILES: CN(Cc1cncnc1)c1nsc(S[C@@H]2C[C@H](CN)[C@]2(C)NN)n1

34
C10H15F3N4O2
C -2.4709 1.3883 1.8145
H -1.6963 -0.2905 -1.1010
N 4.5853 -2.1945 -1.8526
H -1.9886 -0.9736 0.4921
H 2.5063 -0.2254 1.0654
H -2.8173 0.5370 2.4146
C 2.9870 -1.0359 -0.8254
H -3.0718 2.2615 2.0551
C -0.2471 0.3017 0.3881
H 0.0218 1.2195 -0.1391
O -2.4068 2.2628 -0.3659
F -1.5487 1.7496 -2.3596
H -0.5614 -0.2429 2.4678
H 1.6814 -1.3871 -2.4508
O -1.1394 1.7116 2.1413
C -2.5910 2.2644 -1.6885
N 0.7243 -0.7092 -0.0262
C -1.6606 -0.0745 -0.0353
C 4.2731 -1.5002 -0.7213
C -2.6362 1.0281 0.3512
C 2.0962 -0.2177 0.0462
H 0.7241 0.9564 2.2264
H 0.8503 -1.9419 1.7215
N 3.5553 -2.1884 -2.6475
C 0.6043 -1.9941 0.6531
H 1.2885 -2.7033 0.1905
F -2.7409 3.5142 -2.0903
H 2.1001 0.8182 -0.2976
N 2.5920 -1.4836 -2.0353
H 4.9804 -1.3800 0.0788
H -3.6652 0.7169 0.1706
H -0.4034 -2.3868 0.5449
C -0.2568 0.6339 1.8816
F -3.6679 1.5656 -2.0674
SMILES: CN(Cc1cnn[nH]1)[C@@H]1COC[C@@H](OC(F)(F)F)C1

34
C10H15F3N4O2
N -3.0613 -3.7351 2.0667
H 0.2262 -3.1911 0.4812
H 1.2313 0.0653 -1.3864
F 2.8787 1.5079 -2.8882
O 1.3022 2.7491 -1.9235
C 1.3727 2.0813 -0.6442
O 0.6191 2.3731 1.6175
H 1.6391 -2.2427 0.9501
H -0.3075 0.8997 -1.1600
H -1.9379 -0.2699 0.2022
C -1.4008 -1.2044 0.0387
H 1.0309 -2.1709 -0.7180
H -0.3474 3.1964 -0.0226
H -3.4283 -3.2869 -1.0613
H -0.1404 0.7955 2.6203
H -1.6644 -2.3263 2.5778
H 2.4160 1.9714 -0.3476
H -1.1497 1.3706 1.2777
H 1.1993 3.9241 0.4628
C 0.7397 -2.2420 0.3381
C -3.1170 -3.2086 -0.0359
H -1.2710 -1.3180 -1.0459
C -0.1207 1.1653 1.5984
H 1.5469 -0.0166 1.0881
C 0.6814 0.7345 -0.7250
C 0.6635 2.9854 0.3479
N -2.2344 -2.7030 1.8401
F 2.1962 3.3439 -3.7922
N -3.6072 -4.0416 0.9262
C 2.4298 2.7466 -2.6393
N -0.1316 -1.1508 0.7583
F 3.4301 3.3918 -2.0267
C -2.2280 -2.3385 0.5411
C 0.5445 0.1444 0.6835
SMILES: CN(Cc1cnn[nH]1)[C@@H]1COC[C@H](OC(F)(F)F)C1

48
C17H27N3Si
H -1.6928 0.4904 -2.1761
H 2.0000 -4.2115 1.9659
H 1.4685 -2.6219 2.4947
H -0.1995 4.6980 -0.2913
H -2.7056 -2.1137 -1.3822
C 1.9149 -2.7264 0.3974
H 1.1275 -0.7442 0.7186
H -3.0720 2.9415 0.3155
H 0.4308 1.5918 2.4904
C 2.8372 1.9210 -1.7443
C 0.6004 1.7006 -0.7708
H -2.8665 1.2692 -0.1931
C -0.0597 -3.7557 1.4979
H -0.9412 -1.8197 1.8521
C 2.3860 3.0416 0.3338
H 2.9495 -2.4024 0.5165
H 1.4770 -1.1402 -0.9588
H -3.2314 -0.4362 -1.2216
H -2.4774 2.5973 -1.3010
C -0.4054 -1.9152 -0.2209
H -0.8410 0.4590 1.9956
H 3.8363 2.3285 -1.7077
N 1.2408 0.4933 -2.7803
N -1.2568 -0.7613 -0.5902
H 1.9097 -3.4800 -0.3962
H -0.1182 -4.5425 0.7395
C 1.9071 2.2221 -0.7491
H -3.0905 -1.4378 0.2132
C -0.8557 -0.1286 -1.8501
C -0.5818 1.5120 2.0912
C 2.4263 1.0998 -2.7769
C 1.3938 -3.3503 1.6818
H 3.0803 0.8846 -3.6118
C -2.4403 2.2642 -0.2625
H -1.2599 1.9751 2.8105
H -1.3314 4.6455 1.0532
H -0.6748 -0.8675 -2.6417
C -2.6397 -1.2162 -0.7496
H -1.9429 -2.9284 0.9283
H -0.4595 -2.6636 -1.0341
C 0.3773 0.7451 -1.7876
C -0.9224 -2.5753 1.0606
H -0.4648 -4.1765 2.4192
H 0.3928 4.4415 1.3491
Si -0.7148 2.3676 0.4430
N 2.8392 3.6549 1.2054
C 1.0634 -1.5354 -0.0346
C -0.4128 4.2055 0.6591
SMILES: CN(Cc1nccc(C#N)c1[Si](C)(C)C)C1CCCCC1

29
C10H12N6O
C -0.4512 2.7082 1.2200
N -0.7918 1.7304 0.2774
N 0.3715 -2.3320 0.0180
H 1.6778 0.5849 2.4998
C 0.8799 0.0866 1.9488
H -0.0757 0.4788 2.2757
N 1.0428 0.2916 0.5151
H -2.0524 0.7896 -1.7888
H 0.0761 -5.1320 -1.5873
H 0.9007 -0.9814 2.1585
C 1.6980 -3.7138 -1.8595
H -1.5585 4.3978 2.0042
H -3.5323 3.5121 0.3534
H 0.5341 2.7381 1.6446
C -2.0746 1.9906 -0.1876
C 0.0795 0.7976 -0.3022
N -2.6888 1.1241 -1.0797
C -1.5185 3.5377 1.3588
H 2.2360 -4.2824 -2.6068
C -2.5529 3.0848 0.4790
C 2.0132 -0.5466 -0.1506
O 0.0001 0.4999 -1.4826
N 2.2024 -2.5511 -1.4903
C 0.5140 -4.1888 -1.2956
H -3.5222 1.5248 -1.4762
C 1.4817 -1.8969 -0.5678
N -0.1262 -3.5109 -0.3540
H 2.3779 -0.0511 -1.0468
H 2.8594 -0.6903 0.5227
SMILES: CN(Cc1nccnn1)C(=O)n1cccc1N